# Calculated enthalpies of homolysis (gas phase, 298.15 K, ±0.02 eV)

## O=[N+]([O-])CSCS

bond	radicals formed	enthalpy of homolysis (eV)
C-H	O=[N+]([O-])CS[CH]S + [H]	3.985
C-H	O=[N+]([O-])[CH]SCS + [H]	3.953
S-H	O=[N+]([O-])CSC[S] + [H]	3.802
C-S	[CH2][N+](=O)[O-] + [S]CS	3.180
C-S	O=[N+]([O-])C[S] + [CH2]S	3.039
C-S	[CH2]SC[N+](=O)[O-] + [SH]	3.014
C-N	O=[N+][O-] + [CH2]SCS	2.306

## O=[N+]([O-])CSCc1ccccc1

bond	radicals formed	enthalpy of homolysis (eV)
C-H	O=[N+]([O-])CSCc1[c]cccc1 + [H]	4.904
C-H	O=[N+]([O-])CSCc1cc[c]cc1 + [H]	4.902
C-H	O=[N+]([O-])CSCc1c[c]ccc1 + [H]	4.891
C-C	[CH2]SC[N+](=O)[O-] + [c]1ccccc1	4.309
C-H	O=[N+]([O-])[CH]SCc1ccccc1 + [H]	3.957
C-H	O=[N+]([O-])CS[CH]c1ccccc1 + [H]	3.784
C-S	[CH2][N+](=O)[O-] + [S]Cc1ccccc1	3.263
C-S	O=[N+]([O-])C[S] + [CH2]c1ccccc1	2.862
C-N	O=[N+][O-] + [CH2]SCc1ccccc1	2.338